**Reaction enthalpies from bond strengths, computed (gas phase, 298.15 K, bond dissociation enthalpies in kJ/mol, ±2 kJ/mol)**

C#Cc1cc(CO)no1 + hydrogen bromide (Br) → C#Cc1cc(Br)no1 + methanol (CO): ΔH 55 kJ/mol
  broken: C-C in C#Cc1cc(CO)no1 439, Br-H in hydrogen bromide (Br) 365
  formed: C-Br in C#Cc1cc(Br)no1 347, C-H in methanol (CO) 402